Bonds broken and formed (calculated, isolated molecules, 298.15 K, bond dissociation enthalpies in kcal/mol, machine-learned potential, ±0.5 kcal/mol)

C#CCCC=[N+]=[N-] + chlorine, ClCl -> [N-]=[N+]=CCCl + chloromethylacetylene, C#CCCl: ΔH -18.1 kcal/mol
  broken: C-C in C#CCCC=[N+]=[N-] 60.3, Cl-Cl in chlorine, ClCl 57.8
  formed: C-Cl in [N-]=[N+]=CCCl 66.6, C-Cl in chloromethylacetylene, C#CCCl 69.6

C=CCCC=[N+]=[N-] + hydrogen, [H][H] -> CC=[N+]=[N-] + propene, C=CC: ΔH -10.0 kcal/mol
  broken: C-C in C=CCCC=[N+]=[N-] 56.5, H-H in hydrogen, [H][H] 104.1
  formed: C-H in CC=[N+]=[N-] 83.2, C-H in propene, C=CC 87.4